## Calculated bonds broken and formed (isolated molecules, 298.15 K, bond dissociation enthalpies in kJ/mol, ±3 kJ/mol)

NCC1CCC(c2ccccc2)C1=O + ammonia, N -> NC1CCC(c2ccccc2)C1=O + methylamine, CN; broken C-C in NCC1CCC(c2ccccc2)C1=O 314, N-H in ammonia, N 449; formed C-N in NC1CCC(c2ccccc2)C1=O 328, C-H in methylamine, CN 388; ΔH 763 - 716 = 47 kJ/mol